# Calculated reaction enthalpies from bond strengths (isolated molecules, 298.15 K, bond dissociation enthalpies in kcal/mol, ±0.5 kcal/mol)

OCc1cc(Br)ccc1Br + hydrogen, [H][H] → methanol, CO + Brc1ccc(Br)cc1
Broken: C-C in OCc1cc(Br)ccc1Br 101.1, H-H in hydrogen, [H][H] 104.1
Formed: C-H in methanol, CO 96.0, C-H in Brc1ccc(Br)cc1 114.2
ΔH = 205.2 - 210.2 = -5.0 kcal/mol

COc1cccc(OCCl)c1 + ammonia, N → NCOc1cccc(OCCl)c1 + hydrogen, [H][H]
Broken: C-H in COc1cccc(OCCl)c1 97.8, N-H in ammonia, N 107.2
Formed: C-N in NCOc1cccc(OCCl)c1 89.4, H-H in hydrogen, [H][H] 104.1
ΔH = 205.0 - 193.5 = 11.5 kcal/mol